Calculated geometry of c1ccc(NNCN[C@@]23CCCC[C@H]2OCO3)cc1, C14H21N3O2 (gas phase, Å, at the energy minimum)

40
C14H21N3O2
C 4.119 -3.961 -1.609
H -0.814 2.066 -1.500
C 3.131 -3.595 -2.517
H -3.057 3.823 1.116
H 4.913 -4.631 -1.903
H 3.157 -3.983 -3.526
O -0.677 1.013 2.790
H 1.163 1.953 2.691
C 2.057 -2.223 -0.853
H 4.829 -3.719 0.404
H 1.154 0.161 2.541
N 1.008 -1.403 -0.408
C -1.099 -0.561 -1.041
C -2.725 2.498 -0.550
C -1.386 1.839 1.877
H 0.725 0.203 -1.548
H -3.158 1.574 -0.934
H -3.234 2.201 2.910
N 0.299 -0.708 -1.411
C 2.104 -2.732 -2.150
H 1.294 -0.778 0.335
H -1.022 2.870 1.993
C -0.860 1.326 0.547
H -1.235 -0.604 0.998
C 4.070 -3.449 -0.316
C 0.637 1.084 2.284
H -4.422 2.792 0.745
H -1.567 0.018 -1.837
H -1.541 -1.555 -1.038
C -3.335 2.806 0.826
C -1.195 2.348 -0.518
C -2.885 1.845 1.941
H -3.273 0.842 1.773
H -2.995 3.294 -1.245
H 3.015 -2.195 1.070
O 0.554 1.243 0.862
H 1.339 -2.445 -2.855
H -0.718 3.290 -0.246
C 3.050 -2.586 0.061
N -1.419 0.041 0.241

Rotational constants (GHz): 1.005, 0.182, 0.164